## Calculated enthalpies of isomers of C6H12NOPS (isolated molecules, 298.15 K, ±0.8 kJ/mol)

| isomer | ΔH relative to the lowest isomer listed (kJ/mol) |
| --- | --- |
| CP(C)/N=C/C=C\[S@@](C)=O | 4 |
| CP(C)/N=C/C=C/[S@@](C)=O | 0 |
| CP(C)/N=C\C=C\[S@@](C)=O | 6 |
| CP(C)/N=C\C=C/[S@@](C)=O | 20 |